Conformers of CCOc1c(NC)nsc1O, calculated (isolated molecules, atoms numbered as in the SMILES, hydrogens last, ±0.1 kcal/mol):

| conformer | shape | ΔE (kcal/mol) |
| --- | --- | --- |
| 1 | C1-C2-O3-C4 -178°; C2-O3-C4-C5 81°; C4-C5-N6-C7 168°; S9-C10-O11-H21 173° | 0.00 |
| 2 | C1-C2-O3-C4 179°; C2-O3-C4-C5 -113°; C4-C5-N6-C7 -166°; S9-C10-O11-H21 -10° | 1.74 |